Electron affinities of radicals (computed, gas phase, 298.15 K, machine-learned potential, ±2 kJ/mol):

radical: anion, electron affinity (kJ/mol)
- CC[C](N)C(=O)NCS: CC[C-](N)C(=O)NCS, 129.5
- CCC(N)C(=O)[N]CS: CCC(N)C(=O)[N-]CS, 309.2
- CCC(N)C(=O)NC[S]: CCC(N)C(=O)NC[S-], 244.8
- CCC[N]C(=O)C(C)N: CCC[N-]C(=O)C(C)N, 274.8
- CCCNC(=O)[C](C)N: CCCNC(=O)[C-](C)N, 90.0
- CCCNC(=O)C(C)[NH]: CCCNC(=O)C(C)[NH-], 146.8
- CCC[N]C(=O)C(N)F: CCC[N-]C(=O)C(N)F, 293.2
- CCCNC(=O)[C](N)F: CCCNC(=O)[C-](N)F, 97.1
- CCC[N]C(=O)C(N)O: CCC[N-]C(=O)C(N)O, 299.9
- CCCNC(=O)[C](N)O: CCCNC(=O)[C-](N)O, 87.0
- CCCNC(=O)C([NH])O: CCCNC(=O)C([NH-])O, 175.9
- CCC[N]C(=O)C(N)S: CCC[N-]C(=O)C(N)S, 296.1
- CCCNC(=O)[C](N)S: CCCNC(=O)[C-](N)S, 118.1
- CCCNC(=O)C(N)[S]: CCCNC(=O)C(N)[S-], 265.2
- CCC[N]C(=O)CN: CCC[N-]C(=O)CN, 267.2
- CCCNC(=O)[CH]N: CCCNC(=O)[CH-]N, 95.3
- CCCNC(=O)C[NH]: CCCNC(=O)C[NH-], 142.3
- CC[N]C(=O)C(C)N: CC[N-]C(=O)C(C)N, 269.9
- CCNC(=O)[C](C)N: CCNC(=O)[C-](C)N, 74.6
- CCNC(=O)C(C)[NH]: CCNC(=O)C(C)[NH-], 144.4
- CC[N]C(=O)C(N)C#N: CC[N-]C(=O)C(N)C#N, 323.6
- CCNC(=O)[C](N)C#N: CCNC(=O)[C-](N)C#N, 177.0
- CCNC(=O)C([NH])C#N: CCNC(=O)C([NH-])C#N, 220.6
- CC[N]C(=O)C(N)C=O: CC[N-]C(=O)C(N)C=O, 320.2
- CCNC(=O)[C](N)C=O: CCNC(=O)[C-](N)C=O, 206.8
- CCNC(=O)C([NH])C=O: CCNC(=O)C([NH-])C=O, 180.1
- CC[N]C(=O)C(N)CC: CC[N-]C(=O)C(N)CC, 273.0
- CCNC(=O)[C](N)CC: CCNC(=O)[C-](N)CC, 89.7
- CCNC(=O)C([NH])CC: CCNC(=O)C([NH-])CC, 150.9
- CC[N]C(=O)C(N)CN: CC[N-]C(=O)C(N)CN, 283.8
- CCNC(=O)[C](N)CN: CCNC(=O)[C-](N)CN, 88.9
- CCNC(=O)C([NH])CN: CCNC(=O)C([NH-])CN, 156.1
- CC[N]C(=O)C(N)CO: CC[N-]C(=O)C(N)CO, 310.2
- CCNC(=O)[C](N)CO: CCNC(=O)[C-](N)CO, 129.7